# Computed conformers of CC#C/C=C\CS(C)(=O)=O (isolated molecules, atoms numbered as in the SMILES, hydrogens last, from a machine-learned potential, ±0.1 kcal/mol)

conformer  shape                                 energy above the lowest (kcal/mol)
1          C4-C5-C6-S7 107°; C5-C6-S7-C8 -65°    0.00
2          C4-C5-C6-S7 -107°; C5-C6-S7-C8 66°    0.01
3          C4-C5-C6-S7 107°; C5-C6-S7-C8 -66°    0.01
4          C4-C5-C6-S7 -119°; C5-C6-S7-C8 -178°  2.48
5          C4-C5-C6-S7 97°; C5-C6-S7-C8 58°      2.55